## Isomers of C13H23F2NO3Si, calculated (gas phase, 298.15 K, machine-learned potential, ±0.3 kcal/mol)

isomer: ΔH relative to the lowest isomer listed (kcal/mol)
CC(C)(C(F)F)[C@]12C[C@]1([Si](C)(C)C)C[C@H]([N+](=O)[O-])CO2: 51.0
CC(C)(C(F)F)[C@]12C[C@]1([Si](C)(C)C)C[C@@H]([N+](=O)[O-])CO2: 48.7
CC(C)(C(F)F)[C@]12C[C@@]1([Si](C)(C)C)C[C@@H]([N+](=O)[O-])CO2: 0.2
CC(C)(C(F)F)[C@]12C[C@@]1([Si](C)(C)C)C[C@H]([N+](=O)[O-])CO2: 0.0